Proton affinities, calculated (gas phase, 298.15 K, from a machine-learned potential, ±2 kJ/mol)

O=C(O)c1cncc(Br)c1

ion formed,atom,proton affinity (kJ/mol)
O=C(O)c1c[nH+]cc(Br)c1,N,893.5
OC(=[OH+])c1cncc(Br)c1,O,786.0

ONC1CCOCCCC1C(F)(F)F

ion formed,atom,proton affinity (kJ/mol)
O[NH2+]C1CCOCCCC1C(F)(F)F,N,916.0

COC(=O)c1cccc(CCCN)c1

ion formed,atom,proton affinity (kJ/mol)
COC(=O)c1cccc(CCC[NH3+])c1,N,949.3

SN1CCOC(c2ccccc2)C1

ion formed,atom,proton affinity (kJ/mol)
S[NH+]1CCOC(c2ccccc2)C1,N,905.3
SN1CC[OH+]C(c2ccccc2)C1,O,840.2
[SH2+]N1CCOC(c2ccccc2)C1,S,806.6

COCC#CC[Si](C)(C)C

ion formed,atom,proton affinity (kJ/mol)
C[OH+]CC#CC[Si](C)(C)C,O,829.1

CC(=O)COC(=O)C(N)C1CC1

ion formed,atom,proton affinity (kJ/mol)
CC(=O)COC(=O)C([NH3+])C1CC1,N,949.2
CC(=O)COC(=[OH+])C(N)C1CC1,O,898.9

Nc1ccncc1Br

ion formed,atom,proton affinity (kJ/mol)
Nc1cc[nH+]cc1Br,N,962.3
[NH3+]c1ccncc1Br,N,829.1

c1cnc2occc2c1

ion formed,atom,proton affinity (kJ/mol)
c1c[nH+]c2occc2c1,N,917.7

Sc1ccc2ccc(Cl)nc2c1

ion formed,atom,proton affinity (kJ/mol)
Sc1ccc2ccc(Cl)[nH+]c2c1,N,928.7
[SH2+]c1ccc2ccc(Cl)nc2c1,S,780.0

COc1ccc(C#N)cn1

ion formed,atom,proton affinity (kJ/mol)
COc1ccc(C#N)c[nH+]1,N,879.8
COc1ccc(C#[NH+])cn1,N,818.3
C[OH+]c1ccc(C#N)cn1,O,732.0

COc1ccc(CCC(Cl)C(C)=O)cc1

ion formed,atom,proton affinity (kJ/mol)
COc1ccc(CCC(Cl)C(C)=[OH+])cc1,O,843.5
C[OH+]c1ccc(CCC(Cl)C(C)=O)cc1,O,795.2

O=S(=O)(NCF)c1cccc(O)c1

ion formed,atom,proton affinity (kJ/mol)
O=S(=[OH+])(NCF)c1cccc(O)c1,O,802.4
O=S(=O)(NCF)c1cccc([OH2+])c1,O,723.8